# Calculated geometry and vibrations of CC(=O)N[C@@H]1CCCC[C@@H]1S, C8H15NOS (isolated molecules, Å, at the energy minimum)

26
CC(=O)N[C@@H]1CCCC[C@@H]1S
C -0.423 2.564 2.960
C -0.418 2.135 1.514
O -0.916 2.819 0.634
N 0.177 0.941 1.257
C 0.161 0.363 -0.068
C -1.155 -0.343 -0.380
C -1.145 -0.908 -1.797
C 0.040 -1.846 -2.006
C 1.354 -1.145 -1.681
C 1.371 -0.551 -0.273
S 1.565 -1.814 1.033
H -1.447 2.538 3.326
H 0.198 1.934 3.593
H -0.076 3.592 3.016
H 0.474 0.354 2.018
H 0.265 1.195 -0.769
H -1.964 0.376 -0.252
H -1.317 -1.145 0.346
H -2.083 -1.425 -2.002
H -1.077 -0.081 -2.508
H 0.065 -2.204 -3.036
H -0.076 -2.731 -1.374
H 2.198 -1.823 -1.801
H 1.495 -0.320 -2.387
H 2.276 0.044 -0.141
H 0.456 -2.517 0.779

Frequencies (harmonic, cm-1): 46, 58, 86, 95, 142, 198, 227, 260, 284, 315, 371, 378, 461, 476, 508, 555, 562, 633, 639, 673, 808, 843, 863, 899, 928, 932, 978, 1005, 1025, 1051, 1060, 1086, 1108, 1120, 1154, 1174, 1229, 1256, 1264, 1288, 1311, 1327, 1354, 1357, 1373, 1387, 1391, 1403, 1413, 1480, 1484, 1494, 1495, 1497, 1509, 1542, 1739, 2713, 3020, 3023, 3028, 3033, 3050, 3057, 3064, 3082, 3086, 3094, 3097, 3138, 3152, 3612
Zero-point energy: 141.3 kcal/mol
Entropy at 298.15 K (vibrations below 60 cm^-1 counted as 60): 453.1 J/(mol K)
Rotational constants (GHz): 1.456, 0.638, 0.501